Computed positions (Å), a molecule relaxed and distorted. Atoms in the order of the SMILES, hydrogens last

**CP(C)[C@H](O)/C=C\C=O**

Relaxed:
atom x y z
C1 1.244 0.210 -1.969
P2 1.645 0.142 -0.178
C3 0.890 1.713 0.377
C4 0.407 -1.141 0.413
O5 0.869 -2.417 -0.031
C6 -0.942 -0.957 -0.163
C7 -1.988 -0.313 0.386
C8 -2.025 0.251 1.742
O9 -1.064 0.401 2.471
H10 1.357 -0.783 -2.401
H11 1.958 0.873 -2.456
H12 0.236 0.578 -2.161
H13 -0.146 1.806 0.049
H14 0.926 1.782 1.462
H15 1.470 2.532 -0.047
H16 0.380 -1.072 1.502
H17 1.794 -2.492 0.223
H18 -1.066 -1.395 -1.147
H19 -2.915 -0.257 -0.170
H20 -3.030 0.537 2.096

274 meV higher:
atom x y z
C1 1.246 0.207 -1.959
P2 1.676 0.118 -0.178
C3 0.877 1.717 0.343
C4 0.410 -1.156 0.375
O5 0.874 -2.440 -0.046
C6 -0.969 -0.977 -0.160
C7 -1.973 -0.314 0.397
C8 -2.013 0.239 1.733
O9 -1.057 0.397 2.419
H10 1.340 -0.766 -2.423
H11 1.973 0.891 -2.477
H12 0.236 0.619 -2.124
H13 -0.131 1.786 0.047
H14 0.932 1.780 1.435
H15 1.461 2.531 -0.056
H16 0.389 -1.048 1.532
H17 1.775 -2.509 0.249
H18 -1.058 -1.382 -1.153
H19 -2.909 -0.239 -0.197
H20 -3.045 0.540 2.110